**Conformers (computed, isolated molecules, atoms numbered as in the SMILES, hydrogens last, ±0.4 kJ/mol)**

CS(=O)(=O)C[C@](N)(C#N)c1ccccc1:

conformer: shape | ΔE (kJ/mol)
- 1: C1-S2-C5-C6 87°; S2-C5-C6-N7 66°; C5-C6-N7-H21 179°; C5-C6-C10-C11 101°; hydrogen bond N7-H···O4 2.09 Å | 0.0
- 2: C1-S2-C5-C6 -92°; S2-C5-C6-N7 46°; C5-C6-N7-H21 168°; C5-C6-C10-C11 -80°; hydrogen bond N7-H···O4 2.24 Å | 10.0
- 3: C1-S2-C5-C6 -82°; S2-C5-C6-N7 -64°; C5-C6-N7-H21 46°; C5-C6-C10-C11 65°; hydrogen bond N7-H···O4 2.08 Å | 10.7
- 4: C1-S2-C5-C6 -159°; S2-C5-C6-N7 70°; C5-C6-N7-H21 179°; C5-C6-C10-C11 90°; hydrogen bond N7-H···O4 2.11 Å | 13.0
- 5: C1-S2-C5-C6 50°; S2-C5-C6-N7 34°; C5-C6-N7-H21 152°; C5-C6-C10-C11 -73°; hydrogen bond N7-H···O4 2.17 Å | 15.7

C=C[C@H](CCO)C[C@@H](C=C)c1ccc(OC)cc1:

- 1: C1-C2-C3-C4 -110°; C2-C3-C4-C5 67°; C3-C4-C5-O6 60°; C4-C5-O6-H27 61°; C2-C3-C7-C8 -62° | 0.0
- 2: C1-C2-C3-C4 127°; C2-C3-C4-C5 165°; C3-C4-C5-O6 -58°; C4-C5-O6-H27 86°; C2-C3-C7-C8 -84° | 0.3
- 3: C1-C2-C3-C4 -119°; C2-C3-C4-C5 60°; C3-C4-C5-O6 -76°; C4-C5-O6-H27 65°; C2-C3-C7-C8 -177° | 4.0
- 4: C1-C2-C3-C4 -107°; C2-C3-C4-C5 -44°; C3-C4-C5-O6 -60°; C4-C5-O6-H27 -176°; C2-C3-C7-C8 -64° | 6.2
- 5: C1-C2-C3-C4 -120°; C2-C3-C4-C5 51°; C3-C4-C5-O6 -85°; C4-C5-O6-H27 164°; C2-C3-C7-C8 -64° | 6.6